Letter cut from calcium oxide, Ca15O15, calculated

Root-mean-square spreads of the atoms along three axes (Å): as cut 3.8 × 3.1 × 1.1, relaxed 2.8 × 2.3 × 1.2

Energy released: 24.4 eV, ±2%